# Conformers (computed, isolated molecules, atoms numbered as in the SMILES, hydrogens last, ±0.4 kJ/mol)

## CC(C)C1=CCC[C@@H]1[C@@H]1CO1

conformer  shape                                 energy above the lowest (kJ/mol)
1          C1-C2-C4-C5 -118°; C7-C8-C9-C10 149°  0.00
2          C1-C2-C4-C5 7°; C7-C8-C9-C10 25°      1.65
3          C1-C2-C4-C5 -119°; C7-C8-C9-C10 -91°  4.04
4          C1-C2-C4-C5 96°; C7-C8-C9-C10 25°     4.85
5          C1-C2-C4-C5 -126°; C7-C8-C9-C10 22°   7.62

## CC(=O)Nc1cc2nc3nnccc3nc2cn1

conformer  shape                               energy above the lowest (kJ/mol)
1          C1-C2-N4-C5 179°; C2-N4-C5-C6 1°    0.00
2          C1-C2-N4-C5 -1°; C2-N4-C5-C6 1°     16.15
3          C1-C2-N4-C5 -1°; C2-N4-C5-C6 -179°  18.95

## C=C[C@@H]1C[C@@H](N)OC1=O

conformer  shape                                  energy above the lowest (kJ/mol)
1          C1-C2-C3-C4 117°; C4-C5-N6-H17 58°     0.00
2          C1-C2-C3-C4 -16°; C4-C5-N6-H17 174°    1.33
3          C1-C2-C3-C4 -131°; C4-C5-N6-H17 -180°  2.49
4          C1-C2-C3-C4 -121°; C4-C5-N6-H17 174°   3.27
5          C1-C2-C3-C4 117°; C4-C5-N6-H17 54°     6.64

## Cc1ccc(C/N=C/S(C)(=O)=O)cc1

conformer  shape                                                  energy above the lowest (kJ/mol)
1          C4-C5-C6-N7 -79°; C5-C6-N7-C8 -118°; N7-C8-S9-C10 -4°  0.00
2          C4-C5-C6-N7 111°; C5-C6-N7-C8 -118°; N7-C8-S9-C10 -3°  0.09
3          C4-C5-C6-N7 -75°; C5-C6-N7-C8 -116°; N7-C8-S9-C10 0°   0.22
4          C4-C5-C6-N7 99°; C5-C6-N7-C8 -121°; N7-C8-S9-C10 -9°   0.34